**Conformers of COc1ccc(/C=C\B(O)O)cc1 (computed, gas phase, atoms numbered as in the SMILES, hydrogens last, ±0.004 eV)**

{"conformer": "1", "shape": "C1-O2-C3-C4 -180°; C5-C6-C7-C8 -136°; C7-C8-B9-O10 -170°; C8-B9-O10-H21 -177°; C8-B9-O11-H22 -4°", "delta_e_ev": 0.000}
{"conformer": "2", "shape": "C1-O2-C3-C4 0°; C5-C6-C7-C8 -136°; C7-C8-B9-O10 -170°; C8-B9-O10-H21 -178°; C8-B9-O11-H22 -4°", "delta_e_ev": 0.007}
{"conformer": "3", "shape": "C1-O2-C3-C4 1°; C5-C6-C7-C8 -31°; C7-C8-B9-O10 140°; C8-B9-O10-H21 -4°; C8-B9-O11-H22 -178°", "delta_e_ev": 0.120}